Calculated bond strengths (isolated molecules, 298.15 K, some bonds left out, ±2 kJ/mol):

**C[Si](C)(C)C1OC1c1ccc(N)cc1**

bond: radicals formed; bond dissociation enthalpy (kJ/mol)
- N-H: C[Si](C)(C)C1OC1c1ccc([NH])cc1 + [H]; 377
- C-Si: [CH3] + C[Si](C)C1OC1c1ccc(N)cc1; 388
- C-Si: C[Si](C)C + Nc1ccc(C2[CH]O2)cc1; 390
- C-H: C[Si](C)(C)C1O[C]1c1ccc(N)cc1 + [H]; 399
- C-H: C[Si](C)(C)[C]1OC1c1ccc(N)cc1 + [H]; 400
- C-H: [CH2][Si](C)(C)C1OC1c1ccc(N)cc1 + [H]; 423
- C-N: C[Si](C)(C)C1OC1c1cc[c]cc1 + [NH2]; 436
- C-C: C[Si](C)(C)C1[CH]O1 + Nc1cc[c]cc1; 463
- C-H: C[Si](C)(C)C1OC1c1c[c]c(N)cc1 + [H]; 473
- C-H: C[Si](C)(C)C1OC1c1[c]cc(N)cc1 + [H]; 474

**Cc1ccc(C2OC2C(N)=O)cc1**

- C-H: [CH2]c1ccc(C2OC2C(N)=O)cc1 + [H]; 374
- C-C: Cc1ccc(C2[CH]O2)cc1 + N[C]=O; 393
- C-H: Cc1ccc([C]2OC2C(N)=O)cc1 + [H]; 409
- C-H: Cc1ccc(C2O[C]2C(N)=O)cc1 + [H]; 428
- C-N: Cc1ccc(C2OC2[C]=O)cc1 + [NH2]; 429
- C-C: [CH3] + NC(=O)C1OC1c1cc[c]cc1; 434
- C-C: Cc1cc[c]cc1 + NC(=O)C1[CH]O1; 466
- C-H: Cc1[c]cc(C2OC2C(N)=O)cc1 + [H]; 471
- C-H: Cc1c[c]c(C2OC2C(N)=O)cc1 + [H]; 475
- N-H: Cc1ccc(C2OC2C([NH])=O)cc1 + [H]; 480

**Cc1ccc(C2OC2C2CO2)cc1**

- C-H: [CH2]c1ccc(C2OC2C2CO2)cc1 + [H]; 376
- C-H: Cc1ccc([C]2OC2C2CO2)cc1 + [H]; 407
- C-C: Cc1ccc(C2[CH]O2)cc1 + [CH]1CO1; 426
- C-H: Cc1ccc(C2OC2[C]2CO2)cc1 + [H]; 434
- C-C: [CH3] + [c]1ccc(C2OC2C2CO2)cc1; 438
- C-H: Cc1ccc(C2O[C]2C2CO2)cc1 + [H]; 439
- C-H: Cc1ccc(C2OC2C2[CH]O2)cc1 + [H]; 439
- C-C: Cc1cc[c]cc1 + [CH]1OC1C1CO1; 465
- C-H: Cc1[c]cc(C2OC2C2CO2)cc1 + [H]; 476
- C-H: Cc1c[c]c(C2OC2C2CO2)cc1 + [H]; 477

**Cc1ccc(C2OC2N(C)C)cc1**

- C-N: C[N]C1OC1c1ccc(C)cc1 + [CH3]; 324
- C-N: Cc1ccc(C2[CH]O2)cc1 + C[N]C; 372
- C-H: [CH2]c1ccc(C2OC2N(C)C)cc1 + [H]; 373
- C-H: [CH2]N(C)C1OC1c1ccc(C)cc1 + [H]; 392
- C-H: Cc1ccc(C2O[C]2N(C)C)cc1 + [H]; 411
- C-C: [CH3] + CN(C)C1OC1c1cc[c]cc1; 433
- C-C: Cc1cc[c]cc1 + CN(C)C1[CH]O1; 451
- C-H: Cc1[c]cc(C2OC2N(C)C)cc1 + [H]; 471
- C-H: Cc1c[c]c(C2OC2N(C)C)cc1 + [H]; 471

**Clc1ccc(C2OC2c2ccc(Cl)cc2)cc1**

- C-H: Clc1ccc([C]2OC2c2ccc(Cl)cc2)cc1 + [H]; 404
- C-Cl: [Cl] + Clc1ccc(C2OC2c2cc[c]cc2)cc1; 406
- C-C: Clc1cc[c]cc1 + Clc1ccc(C2[CH]O2)cc1; 464
- C-H: Clc1c[c]c(C2OC2c2ccc(Cl)cc2)cc1 + [H]; 474
- C-H: Clc1[c]cc(C2OC2c2ccc(Cl)cc2)cc1 + [H]; 480

**FC(F)C1OC1C1CC1**

- C-C: F[CH]F + [CH]1OC1C1CC1; 416
- C-H: F[C](F)C1OC1C1CC1 + [H]; 423
- C-H: FC(F)C1O[C]1C1CC1 + [H]; 426
- C-H: FC(F)[C]1OC1C1CC1 + [H]; 438
- C-C: FC(F)C1[CH]O1 + [CH]1CC1; 446
- C-H: FC(F)C1OC1[C]1CC1 + [H]; 446
- C-H: FC(F)C1OC1C1[CH]C1 + [H]; 458
- C-F: [F] + F[CH]C1OC1C1CC1; 496